Bonds broken and formed, computed (isolated molecules, 298.15 K, bond dissociation enthalpies in kJ/mol, from a machine-learned potential, ±2 kJ/mol):

CC(C)N1CCC(Cc2ccccc2)CC1=O + BrBr (bromine) -> CC(Br)N1CCC(Cc2ccccc2)CC1=O + CBr (bromomethane): ΔH -33 kJ/mol
  broken: C-C in CC(C)N1CCC(Cc2ccccc2)CC1=O 349, Br-Br in BrBr (bromine) 192
  formed: C-Br in CC(Br)N1CCC(Cc2ccccc2)CC1=O 280, C-Br in CBr (bromomethane) 294

CC(C)N1CCC(S)CC1=O + CCl (chloromethane) -> CS (methanethiol) + CC(C)N1CCC(Cl)CC1=O: ΔH -5 kJ/mol
  broken: S-C in CC(C)N1CCC(S)CC1=O 307, C-Cl in CCl (chloromethane) 350
  formed: S-C in CS (methanethiol) 311, C-Cl in CC(C)N1CCC(Cl)CC1=O 351

CC(C)N1CCCCC1=O + BrBr (bromine) -> CBr (bromomethane) + CC(Br)N1CCCCC1=O: ΔH -35 kJ/mol
  broken: C-C in CC(C)N1CCCCC1=O 348, Br-Br in BrBr (bromine) 192
  formed: C-Br in CBr (bromomethane) 294, C-Br in CC(Br)N1CCCCC1=O 281